Computed conformers (gas phase, atoms numbered as in the SMILES, hydrogens last, ±0.4 kJ/mol):

c1ccc(C[C@@H]2CC[C@@H](c3ccncc3)C2)cc1

| conformer | shape | ΔE (kJ/mol) |
| --- | --- | --- |
| 1 | C3-C4-C5-C6 97°; C4-C5-C6-C7 -64°; C8-C9-C10-C11 64° | 0.00 |
| 2 | C3-C4-C5-C6 79°; C4-C5-C6-C7 -178°; C8-C9-C10-C11 75° | 0.06 |
| 3 | C3-C4-C5-C6 98°; C4-C5-C6-C7 -66°; C8-C9-C10-C11 -115° | 0.24 |
| 4 | C3-C4-C5-C6 -104°; C4-C5-C6-C7 178°; C8-C9-C10-C11 54° | 1.88 |
| 5 | C3-C4-C5-C6 92°; C4-C5-C6-C7 59°; C8-C9-C10-C11 69° | 2.64 |

c1ccc(C[C@@H]2CC[C@H](c3ccncc3)C2)cc1

| conformer | shape | ΔE (kJ/mol) |
| --- | --- | --- |
| 1 | C3-C4-C5-C6 79°; C4-C5-C6-C7 -179°; C8-C9-C10-C11 126° | 0.00 |
| 2 | C3-C4-C5-C6 99°; C4-C5-C6-C7 -64°; C8-C9-C10-C11 131° | 0.42 |
| 3 | C3-C4-C5-C6 90°; C4-C5-C6-C7 58°; C8-C9-C10-C11 123° | 1.39 |
| 4 | C3-C4-C5-C6 77°; C4-C5-C6-C7 180°; C8-C9-C10-C11 42° | 2.18 |
| 5 | C3-C4-C5-C6 105°; C4-C5-C6-C7 -65°; C8-C9-C10-C11 118° | 2.26 |

c1ccc(O[C@@H]2CC[C@@H]([C@H]3CO3)C2)cc1

| conformer | shape | ΔE (kJ/mol) |
| --- | --- | --- |
| 1 | C3-C4-O5-C6 -179°; C4-O5-C6-C7 -76°; C8-C9-C10-C11 -22° | 0.00 |
| 2 | C3-C4-O5-C6 5°; C4-O5-C6-C7 -173°; C8-C9-C10-C11 -29° | 1.13 |
| 3 | C3-C4-O5-C6 -176°; C4-O5-C6-C7 -173°; C8-C9-C10-C11 -147° | 2.58 |
| 4 | C3-C4-O5-C6 -171°; C4-O5-C6-C7 -175°; C8-C9-C10-C11 -148° | 2.82 |
| 5 | C3-C4-O5-C6 -177°; C4-O5-C6-C7 -170°; C8-C9-C10-C11 -22° | 4.84 |

c1ccc(O[C@@H]2CC[C@H]([C@@H]3CO3)C2)cc1

| conformer | shape | ΔE (kJ/mol) |
| --- | --- | --- |
| 1 | C3-C4-O5-C6 3°; C4-O5-C6-C7 -173°; C8-C9-C10-C11 -88° | 0.00 |
| 2 | C3-C4-O5-C6 5°; C4-O5-C6-C7 -174°; C8-C9-C10-C11 145° | 1.27 |
| 3 | C3-C4-O5-C6 2°; C4-O5-C6-C7 -173°; C8-C9-C10-C11 145° | 1.68 |
| 4 | C3-C4-O5-C6 177°; C4-O5-C6-C7 -76°; C8-C9-C10-C11 -87° | 2.15 |
| 5 | C3-C4-O5-C6 175°; C4-O5-C6-C7 -168°; C8-C9-C10-C11 -93° | 3.21 |

c1ccc(O[C@@H]2CC[C@H]([C@H]3CO3)C2)cc1

| conformer | shape | ΔE (kJ/mol) |
| --- | --- | --- |
| 1 | C3-C4-O5-C6 2°; C4-O5-C6-C7 -172°; C8-C9-C10-C11 96° | 0.00 |
| 2 | C3-C4-O5-C6 -180°; C4-O5-C6-C7 -172°; C8-C9-C10-C11 95° | 0.86 |
| 3 | C3-C4-O5-C6 -174°; C4-O5-C6-C7 -175°; C8-C9-C10-C11 -38° | 2.09 |
| 4 | C3-C4-O5-C6 -177°; C4-O5-C6-C7 -77°; C8-C9-C10-C11 98° | 2.61 |
| 5 | C3-C4-O5-C6 173°; C4-O5-C6-C7 -74°; C8-C9-C10-C11 -39° | 4.51 |

c1ccc(O[C@@H]2CC[C@@H](c3ccccc3)C2)cc1

| conformer | shape | ΔE (kJ/mol) |
| --- | --- | --- |
| 1 | C3-C4-O5-C6 -6°; C4-O5-C6-C7 -73°; C8-C9-C10-C11 -123° | 0.00 |
| 2 | C3-C4-O5-C6 -2°; C4-O5-C6-C7 -168°; C8-C9-C10-C11 58° | 0.14 |
| 3 | C3-C4-O5-C6 -179°; C4-O5-C6-C7 -171°; C8-C9-C10-C11 -123° | 0.91 |
| 4 | C3-C4-O5-C6 -1°; C4-O5-C6-C7 -73°; C8-C9-C10-C11 1° | 2.12 |
| 5 | C3-C4-O5-C6 1°; C4-O5-C6-C7 -170°; C8-C9-C10-C11 -175° | 2.27 |